Conformers (computed, gas phase, atoms numbered as in the SMILES, hydrogens last, ±0.4 kJ/mol)

C=C[C@H](O)N(N)[C@]1(C(=O)O)CO[C@@H](S(=O)(=O)CCC(=O)OC)C1:

| conformer | shape | energy above the lowest (kJ/mol) |
| --- | --- | --- |
| 1 | C1-C2-C3-O4 -11°; C2-C3-O4-H28 153°; C2-C3-N5-N6 -69°; C3-N5-N6-H29 -89°; C3-N5-C7-C8 48°; hydrogen bond O4-H···O9 2.10 Å; hydrogen bond O10-H···O20 1.95 Å | 0.0 |
| 2 | C1-C2-C3-O4 -122°; C2-C3-O4-H28 -74°; C2-C3-N5-N6 57°; C3-N5-N6-H29 -96°; C3-N5-C7-C8 62° | 3.6 |
| 3 | C1-C2-C3-O4 6°; C2-C3-O4-H28 -75°; C2-C3-N5-N6 177°; C3-N5-N6-H29 84°; C3-N5-C7-C8 61°; hydrogen bond O4-H···O9 1.78 Å; hydrogen bond N6-H···O4 2.19 Å | 6.0 |
| 4 | C1-C2-C3-O4 -123°; C2-C3-O4-H28 -176°; C2-C3-N5-N6 51°; C3-N5-N6-H29 58°; C3-N5-C7-C8 65° | 18.4 |
| 5 | C1-C2-C3-O4 4°; C2-C3-O4-H28 -78°; C2-C3-N5-N6 62°; C3-N5-N6-H29 146°; C3-N5-C7-C8 72°; hydrogen bond N6-H···O9 2.14 Å | 19.6 |

C=C[C@H](O)N(N)[C@@]1(C(=O)O)CO[C@@H](S(=O)(=O)CCC(=O)OC)C1:

| conformer | shape | energy above the lowest (kJ/mol) |
| --- | --- | --- |
| 1 | C1-C2-C3-O4 5°; C2-C3-O4-H28 -150°; C2-C3-N5-N6 -99°; C3-N5-N6-H29 52°; C3-N5-C7-C8 -82°; hydrogen bond O4-H···O16 2.02 Å | 0.0 |
| 2 | C1-C2-C3-O4 -113°; C2-C3-O4-H28 49°; C2-C3-N5-N6 -75°; C3-N5-N6-H29 -86°; C3-N5-C7-C8 49°; hydrogen bond N6-H···O9 2.29 Å | 4.6 |
| 3 | C1-C2-C3-O4 -130°; C2-C3-O4-H28 -179°; C2-C3-N5-N6 74°; C3-N5-N6-H29 -86°; C3-N5-C7-C8 -75°; hydrogen bond O4-H···O9 1.86 Å; hydrogen bond N6-H···O4 2.26 Å | 7.0 |
| 4 | C1-C2-C3-O4 3°; C2-C3-O4-H28 65°; C2-C3-N5-N6 -175°; C3-N5-N6-H29 -36°; C3-N5-C7-C8 170° | 14.0 |
| 5 | C1-C2-C3-O4 6°; C2-C3-O4-H28 -86°; C2-C3-N5-N6 -24°; C3-N5-N6-H29 73°; C3-N5-C7-C8 -159° | 18.1 |

CC(C)[C@H]1CCC[C@@H](Sc2cnc3ccccc3c2)SC1:

| conformer | shape | energy above the lowest (kJ/mol) |
| --- | --- | --- |
| 1 | C1-C2-C4-C5 72°; C7-C8-S9-C10 -171°; C8-S9-C10-C11 -92° | 0.0 |
| 2 | C1-C2-C4-C5 -59°; C7-C8-S9-C10 -178°; C8-S9-C10-C11 -103° | 1.4 |
| 3 | C1-C2-C4-C5 53°; C7-C8-S9-C10 69°; C8-S9-C10-C11 -88° | 2.3 |
| 4 | C1-C2-C4-C5 -59°; C7-C8-S9-C10 -168°; C8-S9-C10-C11 -171° | 2.5 |
| 5 | C1-C2-C4-C5 167°; C7-C8-S9-C10 64°; C8-S9-C10-C11 -99° | 5.8 |